Calculated bond lengths and angles (isolated molecules, atoms numbered as in the SMILES, hydrogens last)

C[S@](=O)[C@@](N)(C#N)Cc1ccc(C(F)(F)F)cc1:

bond: length (Å)
C1-S2: 1.795
S2=O3: 1.480
S2-C4: 1.888
C4-N5: 1.439
C4-C6: 1.462
C6#N7: 1.157
C4-C8: 1.540
C8-C9: 1.505
C9:C10: 1.396
C10:C11: 1.389
C11:C12: 1.390
C12-C13: 1.500
C13-F14: 1.336
C13-F15: 1.341
C13-F16: 1.338
C12:C17: 1.390
C17:C18: 1.389
C18:C9: 1.396

angle: value (degrees)
C1-S2-O3: 106.6
C1-S2-C4: 98.3
O3-S2-C4: 108.1
S2-C4-N5: 110.9
S2-C4-C6: 108.9
S2-C4-C8: 106.0
N5-C4-C6: 109.9
N5-C4-C8: 111.8
C6-C4-C8: 109.1
C4-C6-N7: 177.3
C4-C8-C9: 113.1
C8-C9-C10: 120.6
C8-C9-C18: 120.4
C10-C9-C18: 119.1

C=C[C@H](C)OC(=O)Cc1ccc(Cl)cc1:

bond: length (Å)
C1=C2: 1.331
C2-C3: 1.496
C3-C4: 1.511
C3-O5: 1.453
O5-C6: 1.344
C6=O7: 1.204
C6-C8: 1.510
C8-C9: 1.509
C9:C10: 1.394
C10:C11: 1.389
C11:C12: 1.389
C12-Cl13: 1.732
C12:C14: 1.387
C14:C15: 1.390
C15:C9: 1.392

angle: value (degrees)
C1-C2-C3: 123.3
C2-C3-C4: 112.8
C2-C3-O5: 108.5
C4-C3-O5: 105.7
C3-O5-C6: 115.9
O5-C6-O7: 124.6
O5-C6-C8: 110.6
O7-C6-C8: 124.8
C6-C8-C9: 108.9
C8-C9-C10: 120.1
C8-C9-C15: 120.9
C10-C9-C15: 118.9
C9-C10-C11: 120.9
C10-C11-C12: 119.1

Oc1cccc(OCF)c1:

bond: length (Å)
O1-C2: 1.363
C2:C3: 1.388
C3:C4: 1.392
C4:C5: 1.384
C5:C6: 1.392
C6-O7: 1.375
O7-C8: 1.377
C8-F9: 1.378
C6:C10: 1.387
C10:C2: 1.393

angle: value (degrees)
O1-C2-C3: 122.5
O1-C2-C10: 116.3
C3-C2-C10: 121.2
C2-C3-C4: 119.0
C3-C4-C5: 121.0
C4-C5-C6: 118.9
C5-C6-O7: 115.5
C5-C6-C10: 121.3
O7-C6-C10: 123.2
C6-O7-C8: 117.6
O7-C8-F9: 111.0
C6-C10-C2: 118.6

CCO[C@H]1C[C@H]2CCC[C@H]2N1:

bond: length (Å)
C1-C2: 1.509
C2-O3: 1.418
O3-C4: 1.411
C4-C5: 1.526
C5-C6: 1.531
C6-C7: 1.534
C7-C8: 1.528
C8-C9: 1.527
C9-C10: 1.537
C10-N11: 1.472
N11-C4: 1.455
C10-C6: 1.563

angle: value (degrees)
C1-C2-O3: 108.0
C2-O3-C4: 113.0
O3-C4-C5: 107.3
O3-C4-N11: 111.0
C5-C4-N11: 106.2
C4-C5-C6: 104.0
C5-C6-C7: 116.1
C5-C6-C10: 104.3
C7-C6-C10: 105.4
C6-C7-C8: 103.7
C7-C8-C9: 102.4
C8-C9-C10: 104.5
C9-C10-N11: 113.5
C9-C10-C6: 105.4

CCc1ccc(NC(=O)NC2CCCCC2)cc1:

bond: length (Å)
C1-C2: 1.528
C2-C3: 1.504
C3:C4: 1.393
C4:C5: 1.388
C5:C6: 1.396
C6-N7: 1.405
N7-C8: 1.379
C8=O9: 1.217
C8-N10: 1.378
N10-C11: 1.455
C11-C12: 1.522
C12-C13: 1.526
C13-C14: 1.525
C14-C15: 1.525
C15-C16: 1.525
C6:C17: 1.396
C17:C18: 1.390
C18:C3: 1.394
C16-C11: 1.526

angle: value (degrees)
C1-C2-C3: 112.3
C2-C3-C4: 121.5
C2-C3-C18: 120.9
C4-C3-C18: 117.5
C3-C4-C5: 121.1
C4-C5-C6: 120.7
C5-C6-N7: 117.0
C5-C6-C17: 119.1
N7-C6-C17: 123.9
C6-N7-C8: 127.9
N7-C8-O9: 124.3
N7-C8-N10: 113.0
O9-C8-N10: 122.7
C8-N10-C11: 119.1

C#C/C=C\O[C@H](C=C)CC(=O)O:

bond: length (Å)
C1#C2: 1.208
C2-C3: 1.421
C3=C4: 1.340
C4-O5: 1.349
O5-C6: 1.434
C6-C7: 1.496
C7=C8: 1.331
C6-C9: 1.514
C9-C10: 1.506
C10=O11: 1.202
C10-O12: 1.345

angle: value (degrees)
C1-C2-C3: 178.7
C2-C3-C4: 123.7
C3-C4-O5: 122.1
C4-O5-C6: 115.1
O5-C6-C7: 110.3
O5-C6-C9: 105.0
C7-C6-C9: 112.5
C6-C7-C8: 123.2
C6-C9-C10: 111.0
C9-C10-O11: 125.0
C9-C10-O12: 111.9
O11-C10-O12: 123.0